Molecules relaxed and distorted: calculated positions (Å); atoms in the order of the SMILES, hydrogens last

N#CCOC(=O)/C=C\CC(=O)O

162.0 kcal/mol higher:
19
positions
N 3.443 2.718 1.239
C 3.058 2.375 0.225
C 2.818 1.663 -1.134
O 2.234 0.397 -0.840
C 0.836 0.221 -0.602
O 0.209 1.057 -0.297
C 0.636 -1.005 -0.490
C -0.478 -1.655 -0.079
C -1.737 -0.638 0.454
C -2.771 -1.595 0.634
O -3.099 -2.719 0.865
O -3.856 -0.760 1.478
H 1.968 2.295 -1.496
H 3.722 1.806 -1.760
H 1.521 -1.539 -0.702
H -0.604 -2.527 -0.036
H -2.146 0.230 -0.350
H -1.474 0.038 1.169
H -4.647 -1.258 1.346

Relaxed:
19
positions
N 3.293 2.885 1.305
C 3.031 2.433 0.275
C 2.731 1.861 -1.043
O 2.314 0.505 -0.939
C 1.027 0.346 -0.527
O 0.304 1.282 -0.291
C 0.687 -1.078 -0.430
C -0.511 -1.510 -0.020
C -1.661 -0.650 0.392
C -2.852 -1.466 0.819
O -2.927 -2.667 0.820
O -3.864 -0.672 1.214
H 1.964 2.463 -1.526
H 3.634 1.849 -1.644
H 1.462 -1.780 -0.698
H -0.684 -2.577 0.029
H -1.973 0.015 -0.413
H -1.390 0.022 1.206
H -4.587 -1.256 1.471

C=CC/C=C/[C@@H](O)CF

Relaxed:
20
positions
C -2.448 -1.471 0.373
C -1.526 -2.185 1.018
C -0.044 -1.931 0.978
C 0.371 -0.893 -0.014
C 0.958 0.256 0.316
C 1.367 1.306 -0.667
O 1.152 0.842 -1.983
C 0.574 2.571 -0.426
F 1.006 3.543 -1.326
H -2.180 -0.630 -0.250
H -3.497 -1.717 0.455
H -1.842 -3.019 1.634
H 0.298 -1.649 1.978
H 0.456 -2.875 0.744
H 0.182 -1.096 -1.061
H 1.161 0.483 1.358
H 2.430 1.542 -0.522
H 1.340 1.575 -2.575
H -0.484 2.393 -0.613
H 0.726 2.955 0.581

116.6 kcal/mol higher:
20
positions
C -2.466 -1.410 0.348
C -1.580 -2.204 1.091
C -0.090 -1.949 1.069
C 0.444 -0.802 -0.068
C 0.948 0.169 0.327
C 1.292 1.378 -0.685
O 1.044 0.776 -2.061
C 0.588 2.494 -0.444
F 0.945 3.541 -1.201
H -2.218 -0.560 -0.296
H -3.512 -1.758 0.380
H -1.912 -2.954 1.640
H 0.207 -1.682 1.958
H 0.554 -2.805 0.878
H 0.242 -1.045 -1.016
H 1.036 0.609 1.426
H 2.558 1.568 -0.492
H 1.393 1.436 -2.469
H -0.661 2.381 -0.582
H 0.623 2.925 0.673

C=C(C)C(=S)CO

3.6 kcal/mol higher:
15
positions
C -0.682 0.066 1.544
C -0.648 -0.348 0.277
C -1.664 -1.279 -0.274
C 0.476 0.084 -0.602
S 0.562 -0.446 -2.149
C 1.485 1.064 -0.061
O 2.492 1.425 -0.962
H -1.448 -0.245 2.205
H 0.042 0.728 1.959
H -1.200 -2.185 -0.592
H -2.160 -0.857 -1.099
H -2.392 -1.566 0.570
H 1.913 0.588 0.814
H 0.917 1.934 0.281
H 2.314 0.946 -1.804

Relaxed:
15
positions
C -0.679 0.076 1.552
C -0.627 -0.354 0.279
C -1.660 -1.297 -0.262
C 0.453 0.093 -0.615
S 0.562 -0.418 -2.160
C 1.482 1.060 -0.065
O 2.479 1.430 -0.970
H -1.472 -0.254 2.208
H 0.051 0.753 1.968
H -1.200 -2.221 -0.608
H -2.170 -0.861 -1.120
H -2.393 -1.530 0.506
H 1.942 0.596 0.813
H 0.949 1.952 0.278
H 2.285 0.974 -1.803

CC(=O)O[C@@H]1CC[C@@H]1c1ccncc1

Relaxed:
27
positions
C 2.990 0.250 1.234
C 1.855 -0.714 1.087
O 1.316 -1.313 1.983
O 1.476 -0.823 -0.202
C 0.337 -1.644 -0.422
C -0.096 -1.716 -1.883
C -1.561 -1.642 -1.391
C -1.063 -1.078 -0.036
C -1.072 0.415 0.113
C -0.913 0.979 1.379
C -0.866 2.360 1.513
N -0.963 3.212 0.488
C -1.124 2.669 -0.719
C -1.183 1.299 -0.956
H 3.330 0.259 2.262
H 3.803 -0.025 0.565
H 2.646 1.243 0.947
H 0.494 -2.618 0.037
H 0.215 -2.583 -2.460
H 0.198 -0.807 -2.403
H -1.998 -2.630 -1.264
H -2.251 -1.024 -1.961
H -1.485 -1.531 0.858
H -0.819 0.346 2.251
H -0.743 2.807 2.491
H -1.209 3.363 -1.545
H -1.317 0.946 -1.968

220.5 kcal/mol higher:
27
positions
C 2.989 0.269 1.156
C 1.996 -0.592 0.987
O 1.283 -1.354 1.822
O 1.690 -0.820 -0.299
C 0.227 -1.842 -0.485
C -0.114 -1.675 -1.699
C -1.528 -1.701 -1.288
C -1.163 -1.162 -0.173
C -1.048 0.409 0.110
C -0.845 1.020 1.326
C -0.906 2.367 1.591
N -0.929 3.131 0.567
C -1.035 2.721 -0.640
C -1.015 1.366 -0.940
H 3.094 0.077 2.438
H 3.846 0.015 0.501
H 2.619 1.192 1.008
H 0.546 -2.696 -0.032
H 0.326 -2.426 -2.498
H 0.130 -0.826 -2.437
H -1.972 -2.747 -1.223
H -2.222 -0.868 -2.116
H -1.460 -1.564 0.918
H -0.722 0.457 2.285
H -0.858 2.635 2.474
H -1.233 3.400 -1.581
H -1.283 0.875 -2.020

FC(F)(F)c1ccc(-c2ncccc2S)cc1

Relaxed:
25
positions
F -4.978 0.099 -0.698
C -4.069 -0.473 -1.496
F -4.197 0.081 -2.707
F -4.421 -1.761 -1.620
C -2.678 -0.330 -0.954
C -2.475 -0.327 0.422
C -1.187 -0.241 0.926
C -0.095 -0.139 0.062
C 1.270 -0.056 0.632
N 1.530 -0.920 1.623
C 2.739 -0.918 2.179
C 3.755 -0.058 1.781
C 3.486 0.855 0.776
C 2.223 0.880 0.191
S 1.806 2.090 -1.029
C -0.311 -0.157 -1.315
C -1.600 -0.255 -1.826
H -3.320 -0.388 1.093
H -1.013 -0.252 1.992
H 2.898 -1.634 2.975
H 4.725 -0.098 2.253
H 4.248 1.553 0.453
H 2.896 2.837 -0.825
H 0.528 -0.114 -1.996
H -1.763 -0.275 -2.893

9.0 kcal/mol higher:
25
positions
F -4.952 0.130 -0.691
C -4.089 -0.488 -1.505
F -4.190 0.085 -2.731
F -4.433 -1.766 -1.622
C -2.668 -0.348 -0.983
C -2.492 -0.327 0.408
C -1.149 -0.286 0.928
C -0.096 -0.133 0.075
C 1.265 -0.050 0.660
N 1.542 -0.909 1.615
C 2.703 -0.947 2.191
C 3.723 -0.055 1.814
C 3.495 0.868 0.795
C 2.233 0.875 0.193
S 1.782 2.100 -1.034
C -0.319 -0.177 -1.315
C -1.606 -0.266 -1.841
H -3.321 -0.402 1.082
H -0.991 -0.237 1.979
H 2.900 -1.611 2.965
H 4.721 -0.126 2.252
H 4.280 1.584 0.419
H 2.883 2.889 -0.788
H 0.514 -0.087 -1.999
H -1.825 -0.289 -2.913

O=C1NC(=O)[C@H](OC(F)(F)F)[C@@H]1OC(F)(F)F

Relaxed:
20
positions
O -2.829 -1.069 -0.408
C -1.816 -0.542 -0.766
N -1.333 -0.473 -2.065
C -0.063 0.062 -2.183
O 0.530 0.272 -3.202
C 0.453 0.283 -0.753
O 1.264 -0.849 -0.459
C 2.456 -0.573 0.115
F 3.239 0.144 -0.689
F 3.045 -1.716 0.380
F 2.321 0.122 1.244
C -0.825 0.251 0.089
O -0.659 -0.341 1.353
C -0.875 0.479 2.403
F -0.628 -0.195 3.501
F -0.084 1.556 2.364
F -2.130 0.929 2.439
H -1.854 -0.812 -2.857
H 1.017 1.208 -0.677
H -1.227 1.263 0.171

184.0 kcal/mol higher:
20
positions
O -3.018 -1.073 -0.426
C -1.933 -0.497 -0.673
N -1.393 -0.549 -2.024
C 0.024 0.047 -2.343
O 0.575 0.411 -3.083
C 0.508 0.332 -0.673
O 1.207 -0.791 -0.536
C 2.374 -0.459 0.041
F 3.203 0.067 -0.717
F 3.064 -1.703 0.288
F 2.361 0.152 1.326
C -0.904 0.139 0.005
O -0.612 -0.468 1.349
C -0.904 0.552 2.398
F -0.540 -0.159 3.580
F -0.184 1.710 2.363
F -2.245 0.994 2.477
H -1.969 -0.866 -2.823
H 0.884 1.177 -0.566
H -1.014 1.225 -0.004